## Isomers (computed, isolated molecules, 298.15 K)

### C3H3BrO2 (±0.16 kcal/mol)

| isomer | ΔH relative to the lowest isomer listed (kcal/mol) |
| --- | --- |
| O=C(O)/C=C/Br | 0.0 |
| O=C(O)/C=C\Br | 2.9 |

### C8H9NO (±0.5 kcal/mol)

| isomer | ΔH relative to the lowest isomer listed (kcal/mol) |
| --- | --- |
| CCc1ccnc(C=O)c1 | 0.0 |
| C=C(O)Cc1ccncc1 | 9.8 |
| CC[C@H](C#N)c1ccco1 | 14.9 |
| Cc1ccccc1/C=N/O | 28.8 |
| N#CC/C(=C\C=O)C1CC1 | 40.1 |
| N[C@H]1C=C(c2ccco2)C1 | 42.4 |

### C11H15NO4 (±0.7 kcal/mol)

| isomer | ΔH relative to the lowest isomer listed (kcal/mol) |
| --- | --- |
| COc1ccc([C@H](NCCO)C(=O)O)cc1 | 0.0 |
| CCCOCOCc1ccc([N+](=O)[O-])cc1 | 69.9 |